Computed positions (bohr) and forces (hartree/bohr, ±0.00018), distorted molecules. Atoms in the order of the SMILES, hydrogens last

## O=C(Cc1ccc(Cl)cc1)[C@H](O)[C@H]1CO1

Energy above the relaxed shape: 0.0529 hartree

{"atoms": ["O", "C", "C", "C", "C", "C", "C", "Cl", "C", "C", "C", "O", "C", "C", "O", "H", "H", "H", "H", "H", "H", "H", "H", "H", "H", "H"],
 "positions": [[1.612, -5.144, -1.254], [0.805, -3.111, -1.323], [2.521, -0.733, -1.638], [2.301, 0.888, 0.741], [1.065, 3.021, 0.951], [0.918, 4.536, 3.079], [2.099, 3.458, 5.243], [1.823, 5.273, 7.987], [3.293, 1.206, 5.3], [3.448, -0.232, 2.958], [-2.089, -2.596, -1.477], [-3.328, -4.835, -0.913], [-2.961, -1.517, -3.857], [-4.977, 0.179, -3.953], [-2.438, 1.163, -4.163], [2.009, 0.275, -3.176], [4.367, -1.438, -1.983], [0.294, 3.836, -0.911], [-0.08, 6.203, 3.026], [4.197, 0.675, 6.96], [4.496, -1.856, 3.007], [-2.6, -1.262, 0.097], [-2.058, -6.086, -0.872], [-2.545, -2.701, -5.443], [-6.229, 0.422, -5.68], [-5.856, 0.767, -2.216]],
 "forces": [[0.026, -0.0838, 0.0118], [-0.0273, 0.1115, -0.0343], [-0.0125, -0.0301, 0.0591], [0.066, -0.1122, 0.027], [-0.0477, 0.0925, -0.0563], [0.0344, -0.069, 0.0185], [-0.0377, 0.0572, -0.008], [0.0042, -0.0033, 0.0028], [0.0036, -0.0315, -0.0661], [-0.0376, 0.0889, 0.0245], [0.0089, 0.0036, 0.0626], [-0.0228, -0.0004, -0.0064], [0.0351, -0.0117, -0.0161], [-0.0474, 0.0429, -0.0221], [-0.0065, -0.0144, -0.0061], [-0.0239, 0.0326, -0.0516], [0.0196, -0.0045, 0.0046], [0.0063, -0.0133, 0.0317], [-0.0161, 0.0348, 0.0062], [0.0132, -0.0152, 0.025], [0.0215, -0.0413, -0.0073], [0.0096, -0.0033, -0.0143], [0.014, -0.0203, 0.0006], [0.001, -0.0015, -0.0131], [0.0212, -0.0063, 0.0225], [-0.0051, -0.002, 0.0045]]}

Bond to hydrogen, length, relaxed length, force on H away from its neighbour:
C3–H16 1.909 2.058 0.0652
C3–H17 2.006 2.057 0.0188
C5–H18 2.174 2.044 -0.0344
C6–H19 1.944 2.041 0.0379
C9–H20 1.963 2.040 0.0313
C10–H21 1.933 2.046 0.0462
C11–H22 2.126 2.071 -0.0150
O12–H23 1.783 1.829 0.0242
C13–H24 2.022 2.051 0.0114
C14–H25 2.147 2.042 -0.0312
C14–H26 2.034 2.047 0.0055

## N#CC[C@@H]1CC[C@H](C(N)=O)CC1

Energy above the relaxed shape: 0.0140 hartree

{"atoms": ["N", "C", "C", "C", "C", "C", "C", "C", "N", "O", "C", "C", "H", "H", "H", "H", "H", "H", "H", "H", "H", "H", "H", "H", "H", "H"],
 "positions": [[-8.008, -1.298, 3.915], [-6.669, -0.38, 2.452], [-4.872, 0.695, 0.654], [-2.89, -1.166, -0.219], [-1.159, -1.881, 2.049], [1.114, -0.089, 2.22], [2.901, -0.241, -0.101], [4.123, 2.254, -0.505], [6.61, 2.056, -1.26], [3.094, 4.248, -0.31], [1.404, -1.095, -2.371], [-1.367, 0.021, -2.379], [-4.011, 2.358, 1.513], [-6.012, 1.393, -0.996], [-3.842, -2.881, -0.896], [-2.243, -1.937, 3.792], [-0.348, -3.821, 1.709], [2.137, -0.43, 3.974], [0.42, 1.898, 2.34], [4.253, -1.75, 0.318], [7.521, 3.654, -1.621], [7.544, 0.396, -1.338], [1.296, -3.044, -2.533], [2.359, -0.364, -4.072], [-1.149, 2.119, -2.084], [-2.276, -0.231, -4.113]],
 "forces": [[-0.0016, -0.0002, -0.0001], [0.0024, -0.0018, 0.003], [-0.0236, 0.0135, -0.016], [0.0085, -0.0055, 0.0078], [0.0187, -0.0166, -0.0219], [-0.0121, 0.0193, 0.0058], [-0.0236, -0.0261, 0.0335], [0.0424, -0.0272, -0.0131], [-0.0102, -0.0075, 0.0038], [-0.0186, 0.0308, 0.0031], [-0.0226, 0.0554, -0.0312], [0.0409, 0.0152, 0.0378], [0.0016, -0.0003, -0.0001], [0.0107, -0.005, 0.0131], [0.0019, 0.0034, 0.001], [0.0009, -0.0003, 0.0015], [-0.0119, 0.0146, 0.0056], [0.0021, -0.0005, -0.0011], [0.0044, -0.0127, -0.0004], [0.0061, 0.0072, -0.0024], [0.0074, 0.0085, -0.0025], [-0.0051, 0.0063, 0.0009], [0.0006, -0.0388, 0.0001], [-0.0027, -0.0064, 0.0017], [-0.0043, -0.0189, -0.0013], [-0.0124, -0.0064, -0.0285]]}

Bond to hydrogen, length, relaxed length, force on H away from its neighbour:
C3–H13 2.060 2.064 0.0004
C3–H14 2.124 2.061 -0.0176
C4–H15 2.075 2.063 -0.0040
C5–H16 2.053 2.064 0.0008
C5–H17 2.130 2.063 -0.0187
C6–H18 2.059 2.060 0.0002
C6–H19 2.108 2.062 -0.0134
C7–H20 2.069 2.063 -0.0018
N9–H21 1.875 1.896 0.0113
N9–H22 1.906 1.889 -0.0080
C11–H23 1.959 2.062 0.0386
C11–H24 2.083 2.062 -0.0049
C12–H25 2.130 2.064 -0.0192
C12–H26 1.974 2.060 0.0316

## O=C(O)C/C=N/OC(=O)CCCO

Energy above the relaxed shape: 0.0057 hartree

{"atoms": ["O", "C", "O", "C", "C", "N", "O", "C", "O", "C", "C", "C", "O", "H", "H", "H", "H", "H", "H", "H", "H", "H", "H", "H"],
 "positions": [[1.843, 0.146, -8.52], [3.842, 0.821, -7.682], [5.549, 2.138, -9.029], [4.794, 0.298, -5.051], [2.81, -0.901, -3.453], [2.38, 0.067, -1.296], [0.466, -1.359, -0.088], [-0.137, -0.443, 2.248], [0.851, 1.342, 3.223], [-2.164, -2.099, 3.374], [-3.207, -1.046, 5.839], [-5.181, 1.005, 5.432], [-4.392, 2.913, 3.732], [4.826, 2.385, -10.685], [6.431, -0.95, -5.229], [5.456, 2.042, -4.188], [1.781, -2.536, -4.137], [-1.222, -4.136, 3.693], [-3.646, -2.347, 1.966], [-1.649, -0.309, 6.97], [-4.078, -2.567, 6.922], [-6.875, 0.186, 4.595], [-5.714, 1.815, 7.257], [-2.674, 3.352, 4.127]],
 "forces": [[-0.0003, -0.0001, -0.0002], [0.0007, 0.0004, 0.0001], [-0.0002, -0.0002, 0.0003], [0.0002, -0.0003, 0.0], [0.0001, 0.0, -0.0001], [-0.0003, 0.0001, 0.0004], [0.0, 0.0004, -0.0001], [0.0012, -0.0026, -0.0002], [-0.0005, 0.0001, 0.0002], [0.0187, -0.0396, 0.0076], [0.0007, -0.0012, -0.0001], [0.0001, -0.0004, -0.0003], [0.0001, 0.0001, -0.0001], [-0.0001, 0.0, -0.0001], [-0.0003, 0.0001, -0.0001], [0.0, 0.0002, 0.0], [-0.0001, -0.0002, -0.0002], [-0.0206, 0.0453, -0.0076], [0.0005, -0.0019, 0.0001], [0.0002, 0.0, 0.0], [-0.0002, -0.0001, 0.0003], [-0.0002, -0.0001, -0.0001], [0.0001, 0.0, 0.0], [0.0, 0.0, 0.0]]}

Bond to hydrogen, length, relaxed length, force on H away from its neighbour:
O3–H14 1.824 1.824 0.0001
C4–H15 2.066 2.066 -0.0003
C4–H16 2.055 2.055 0.0002
C5–H17 2.049 2.049 0.0003
C10–H18 2.267 2.062 -0.0503
C10–H19 2.059 2.059 -0.0002
C11–H20 2.061 2.061 0.0002
C11–H21 2.060 2.060 0.0003
C12–H22 2.059 2.059 0.0002
C12–H23 2.067 2.067 0.0000
O13–H24 1.817 1.817 0.0000

## O=C(O)CCC[C@H]([SiH3])Cl

Energy above the relaxed shape: 0.0552 hartree

{"atoms": ["O", "C", "O", "C", "C", "C", "C", "Si", "Cl", "H", "H", "H", "H", "H", "H", "H", "H", "H", "H", "H"],
 "positions": [[-2.685, 2.984, 3.238], [-0.275, 2.77, 4.133], [0.198, 3.026, 6.569], [1.878, 2.459, 2.599], [1.473, 1.86, -0.223], [0.277, -0.786, -0.576], [-0.367, -1.225, -3.281], [-2.067, -4.387, -3.748], [2.471, -1.447, -5.188], [-1.463, 3.265, 7.381], [2.949, 0.873, 3.388], [3.153, 4.107, 2.765], [3.22, 1.946, -1.263], [0.137, 3.372, -0.844], [-1.37, -0.778, 0.427], [1.461, -2.095, 0.079], [-1.565, 0.069, -4.023], [-0.184, -6.441, -2.76], [-4.484, -4.46, -2.387], [-2.619, -4.926, -6.418]],
 "forces": [[0.128, -0.015, 0.0503], [-0.168, 0.0303, -0.0269], [-0.0186, -0.0008, 0.0102], [0.0643, -0.0189, -0.0412], [-0.031, 0.0103, 0.0173], [0.0011, 0.0814, -0.0458], [0.0229, -0.071, 0.0061], [0.0267, -0.0179, 0.0065], [-0.0058, 0.0044, 0.0004], [0.0148, -0.0015, -0.0076], [0.0032, 0.0026, 0.0047], [-0.0082, -0.005, 0.0041], [0.0062, 0.0047, -0.0007], [0.0105, -0.0149, -0.0063], [-0.0477, -0.0036, 0.0307], [0.0482, -0.0568, 0.0264], [-0.0283, 0.0514, -0.0239], [-0.0188, 0.0166, -0.0069], [-0.0009, 0.0013, 0.0045], [0.0014, 0.0025, -0.0018]]}

Bond to hydrogen, length, relaxed length, force on H away from its neighbour:
O3–H10 1.864 1.826 -0.0167
C4–H11 2.070 2.061 0.0015
C4–H12 2.090 2.063 -0.0086
C5–H13 2.035 2.060 0.0059
C5–H14 2.111 2.062 -0.0155
C6–H15 1.928 2.065 0.0567
C6–H16 1.883 2.066 0.0790
C7–H17 1.913 2.061 0.0618
Si8–H18 2.956 2.785 -0.0258
Si8–H19 2.775 2.792 0.0030
Si8–H20 2.779 2.782 0.0010

## C=C/C=C(/C#CC)C(=O)Cl

Energy above the relaxed shape: 0.0174 hartree

{"atoms": ["C", "C", "C", "C", "C", "C", "C", "C", "O", "Cl", "H", "H", "H", "H", "H", "H", "H"],
 "positions": [[-2.572, -2.906, -5.623], [-2.343, -0.817, -4.204], [-0.871, -0.865, -1.903], [-0.423, 1.04, -0.238], [1.059, 0.583, 1.963], [2.342, 0.169, 3.805], [3.863, -0.283, 6.055], [-1.471, 3.612, -0.665], [-2.216, 4.362, -2.444], [-1.479, 5.548, 2.079], [-1.66, -4.657, -5.088], [-3.665, -2.9, -7.346], [-3.241, 0.923, -4.766], [-0.041, -2.675, -1.421], [5.825, -0.64, 5.553], [3.156, -1.911, 7.095], [3.801, 1.355, 7.299]],
 "forces": [[-0.0003, 0.0001, -0.0007], [0.0005, -0.0001, 0.0004], [0.0004, 0.0016, 0.0017], [0.0045, -0.0085, 0.0059], [-0.0002, -0.0006, -0.0009], [0.0001, 0.0, 0.0003], [-0.0002, 0.0, 0.0006], [0.0722, -0.0772, 0.1658], [-0.078, 0.0783, -0.1864], [0.0012, 0.0063, 0.0143], [-0.0001, 0.0004, 0.0001], [-0.0001, -0.0001, 0.0], [-0.0004, -0.0002, -0.0006], [0.0, 0.0001, -0.0002], [0.0002, 0.0, -0.0001], [0.0001, 0.0001, -0.0001], [0.0, -0.0001, -0.0002]]}

Bond to hydrogen, length, relaxed length, force on H away from its neighbour:
C1–H11 2.045 2.045 -0.0004
C1–H12 2.040 2.040 0.0001
C2–H13 2.037 2.037 0.0002
C3–H14 2.049 2.049 -0.0001
C7–H15 2.056 2.056 0.0002
C7–H16 2.057 2.057 -0.0002
C7–H17 2.058 2.058 -0.0002

## C=CC/C(C)=C\c1ccc(N)cc1

Energy above the relaxed shape: 0.0186 hartree

{"atoms": ["C", "C", "C", "C", "C", "C", "C", "C", "C", "C", "N", "C", "C", "H", "H", "H", "H", "H", "H", "H", "H", "H", "H", "H", "H", "H", "H", "H"],
 "positions": [[5.957, -1.186, 0.97], [5.364, 1.182, 1.18], [2.876, 2.202, 2.312], [1.301, 0.125, 3.574], [2.075, -0.424, 6.186], [-0.769, -0.852, 2.522], [-1.859, -0.581, -0.03], [-0.297, -0.244, -2.158], [-1.499, 0.187, -4.555], [-4.069, 0.046, -4.883], [-5.101, 0.515, -7.199], [-5.552, -0.189, -2.707], [-4.457, -0.608, -0.39], [4.719, -2.765, 1.582], [7.779, -1.701, 0.148], [6.697, 2.638, 0.523], [1.77, 3.059, 0.738], [3.291, 3.685, 3.662], [1.88, 1.31, 7.323], [0.815, -1.849, 7.053], [3.99, -1.093, 6.219], [-1.889, -2.245, 3.705], [1.658, -0.334, -2.048], [-0.331, 0.398, -6.166], [-4.156, 0.094, -8.722], [-6.874, -0.249, -7.366], [-7.613, -0.24, -2.886], [-5.709, -0.864, 1.288]],
 "forces": [[0.0125, -0.0539, -0.0042], [-0.0201, 0.0556, 0.0115], [-0.0007, -0.0209, -0.0232], [0.0039, 0.0299, -0.0186], [-0.0216, -0.0048, 0.0187], [-0.0277, -0.0362, 0.0108], [0.0312, 0.0078, -0.0028], [-0.0684, 0.0087, -0.0252], [0.0309, -0.0189, 0.0364], [0.0088, 0.0131, 0.023], [-0.0571, -0.0012, 0.0006], [-0.0166, -0.0124, -0.01], [-0.018, 0.0021, 0.0245], [0.0086, 0.0149, -0.0043], [-0.0067, -0.0008, 0.0024], [-0.0065, -0.0073, 0.0031], [0.007, -0.0033, 0.0107], [0.0016, 0.0024, 0.0037], [0.0064, -0.0057, -0.0017], [0.0084, 0.0048, -0.0039], [0.0111, -0.0015, 0.005], [0.0147, 0.0181, -0.0104], [0.0327, 0.0003, 0.003], [0.0108, 0.0034, -0.0144], [0.0244, -0.0069, -0.0203], [0.0107, 0.009, 0.0006], [0.0076, 0.0016, 0.0009], [0.0121, 0.0022, -0.0158]]}

Bond to hydrogen, length, relaxed length, force on H away from its neighbour:
C1–H14 2.098 2.046 -0.0175
C1–H15 2.064 2.042 -0.0067
C2–H16 2.080 2.050 -0.0103
C3–H17 2.106 2.064 -0.0130
C3–H18 2.048 2.070 0.0045
C5–H19 2.083 2.063 -0.0063
C5–H20 2.090 2.057 -0.0100
C5–H21 2.029 2.062 0.0111
C6–H22 2.143 2.053 -0.0252
C8–H23 1.960 2.042 0.0328
C9–H24 2.001 2.046 0.0183
N11–H25 1.841 1.901 0.0309
N11–H26 1.938 1.903 -0.0134
C12–H27 2.069 2.047 -0.0077
C13–H28 2.109 2.046 -0.0200

## COc1ccc(CC(=S)CCO)cc1

Energy above the relaxed shape: 0.0251 hartree

{"atoms": ["C", "O", "C", "C", "C", "C", "C", "C", "S", "C", "C", "O", "C", "C", "H", "H", "H", "H", "H", "H", "H", "H", "H", "H", "H", "H", "H", "H"],
 "positions": [[-4.466, -2.514, -6.575], [-5.126, -1.938, -4.048], [-3.456, -0.533, -2.704], [-4.132, -0.036, -0.198], [-2.617, 1.42, 1.56], [-0.272, 2.344, 0.402], [1.461, 3.804, 2.143], [2.695, 2.001, 3.97], [1.985, 2.023, 6.967], [4.484, 0.105, 2.837], [3.469, -2.608, 2.981], [3.636, -3.657, 5.424], [0.371, 1.842, -2.09], [-1.197, 0.413, -3.658], [-5.995, -3.665, -7.311], [-4.286, -0.8, -7.707], [-2.702, -3.579, -6.655], [-5.897, -0.783, 0.504], [-3.079, 1.733, 3.272], [0.417, 5.232, 3.19], [2.93, 4.731, 1.028], [4.823, 0.572, 0.857], [6.278, 0.166, 3.849], [4.623, -3.799, 1.763], [1.526, -2.657, 2.269], [2.979, -2.426, 6.597], [2.121, 2.581, -2.852], [-0.638, 0.07, -5.588]],
 "forces": [[0.0001, -0.0001, 0.0006], [-0.0011, -0.0005, 0.0006], [0.0051, 0.0049, 0.0052], [0.0097, 0.0207, 0.0449], [0.0525, -0.041, -0.2081], [-0.0281, -0.0037, 0.0354], [0.0039, 0.0014, -0.0021], [0.0002, 0.0003, -0.0003], [0.0, 0.0001, 0.0001], [-0.0002, -0.0001, 0.0], [0.0, -0.0006, 0.0001], [0.0, 0.0002, -0.0005], [-0.0071, -0.0019, 0.0057], [-0.001, -0.0007, -0.0003], [0.0002, 0.0003, 0.0002], [0.0, 0.0001, -0.0002], [0.0, 0.0, -0.0001], [-0.0025, -0.0025, -0.0033], [-0.0327, 0.0219, 0.1198], [0.0003, 0.0, -0.0002], [0.0009, 0.0005, 0.0006], [0.0, 0.0, 0.0001], [-0.0001, 0.0, -0.0001], [-0.0001, 0.0001, 0.0], [0.0003, 0.0002, 0.0002], [-0.0001, 0.0, 0.0002], [-0.0003, 0.0003, 0.0015], [0.0, 0.0, -0.0001]]}

Bond to hydrogen, length, relaxed length, force on H away from its neighbour:
C1–H15 2.050 2.050 -0.0004
C1–H16 2.062 2.062 0.0002
C1–H17 2.062 2.062 0.0000
C4–H18 2.041 2.041 0.0019
C5–H19 1.801 2.045 0.1261
C7–H20 2.056 2.056 -0.0003
C7–H21 2.064 2.064 0.0005
C10–H22 2.062 2.062 -0.0001
C10–H23 2.061 2.061 -0.0001
C11–H24 2.058 2.058 -0.0001
C11–H25 2.070 2.070 -0.0004
O12–H26 1.823 1.823 0.0002
C13–H27 2.047 2.047 -0.0007
C14–H28 2.038 2.038 0.0001